## Proton affinities (calculated, gas phase, 298.15 K, from a machine-learned potential, ±2 kJ/mol)

### NCC1CCCC(C2CC2)N1

| ion formed | atom | proton affinity (kJ/mol) |
| --- | --- | --- |
| NCC1CCCC(C2CC2)[NH2+]1 | N | 1000 |
| [NH3+]CC1CCCC(C2CC2)N1 | N | 958 |

### CC(=O)Oc1cnc(S)cn1

| ion formed | atom | proton affinity (kJ/mol) |
| --- | --- | --- |
| CC(=O)Oc1cnc(S)c[nH+]1 | N | 896 |
| CC(=O)Oc1c[nH+]c(S)cn1 | N | 882 |
| CC(=[OH+])Oc1cnc(S)cn1 | O | 861 |
| CC(=O)Oc1cnc([SH2+])cn1 | S | 765 |

### NCc1c[nH]c(-c2ccccc2)n1

| ion formed | atom | proton affinity (kJ/mol) |
| --- | --- | --- |
| NCc1c[nH]c(-c2ccccc2)[nH+]1 | N | 999 |
| [NH3+]Cc1c[nH]c(-c2ccccc2)n1 | N | 966 |

### CC(C)COC(=O)c1cccc(C(C)(C)C)c1

| ion formed | atom | proton affinity (kJ/mol) |
| --- | --- | --- |
| CC(C)COC(=[OH+])c1cccc(C(C)(C)C)c1 | O | 875 |
| CC(C)C[OH+]C(=O)c1cccc(C(C)(C)C)c1 | O | 789 |

### COP(=O)(O)OCC1CC1

| ion formed | atom | proton affinity (kJ/mol) |
| --- | --- | --- |
| COP(O)(=[OH+])OCC1CC1 | O | 891 |
| C[OH+]P(=O)(O)OCC1CC1 | O | 784 |
| COP(=O)(O)[OH+]CC1CC1 | O | 778 |
| COP(=O)([OH2+])OCC1CC1 | O | 759 |

### C[Si](C)(C)C(Br)CCC(=O)O

| ion formed | atom | proton affinity (kJ/mol) |
| --- | --- | --- |
| C[Si](C)(C)C(Br)CCC(O)=[OH+] | O | 839 |

### COC(=O)c1cc(N)n[nH]1

| ion formed | atom | proton affinity (kJ/mol) |
| --- | --- | --- |
| COC(=O)c1cc(N)[nH+][nH]1 | N | 911 |
| COC(=O)c1cc([NH3+])n[nH]1 | N | 871 |
| COC(=[OH+])c1cc(N)n[nH]1 | O | 832 |
| C[OH+]C(=O)c1cc(N)n[nH]1 | O | 740 |

### C=CC(=O)OC[SiH3]

| ion formed | atom | proton affinity (kJ/mol) |
| --- | --- | --- |
| C=CC(=[OH+])OC[SiH3] | O | 833 |
| C=CC(=O)[OH+]C[SiH3] | O | 751 |

### Clc1ccon1

| ion formed | atom | proton affinity (kJ/mol) |
| --- | --- | --- |
| Clc1cco[nH+]1 | N | 828 |

### O=C(O)c1cnc(C(=O)O)cn1

| ion formed | atom | proton affinity (kJ/mol) |
| --- | --- | --- |
| O=C(O)c1c[nH+]c(C(=O)O)cn1 | N | 851 |
| O=C(O)c1cnc(C(O)=[OH+])cn1 | O | 800 |
| O=C(O)c1cnc(C(=O)[OH2+])cn1 | O | 721 |